Conformers (calculated, gas phase, atoms numbered as in the SMILES, hydrogens last, ±0.4 kJ/mol):

NC(=O)/C=C/C=C\[N+](=O)[O-]:

conformer,shape,energy above the lowest (kJ/mol)
1,H11-N1-C2-O3 7°; N1-C2-C4-C5 -14°; C4-C5-C6-C7 -177°; C6-C7-N8-O9 0°,0.0
2,H11-N1-C2-O3 176°; N1-C2-C4-C5 -180°; C4-C5-C6-C7 -180°; C6-C7-N8-O9 -180°,0.4
3,H11-N1-C2-O3 7°; N1-C2-C4-C5 178°; C4-C5-C6-C7 38°; C6-C7-N8-O9 158°,15.8
4,H11-N1-C2-O3 10°; N1-C2-C4-C5 -31°; C4-C5-C6-C7 -67°; C6-C7-N8-O9 147°,25.5

NC(=O)/C=C\C=C/[N+](=O)[O-]:

conformer,shape,energy above the lowest (kJ/mol)
1,H11-N1-C2-O3 -176°; N1-C2-C4-C5 -177°; C4-C5-C6-C7 180°; C6-C7-N8-O9 175°,0.0
2,H11-N1-C2-O3 -161°; N1-C2-C4-C5 48°; C4-C5-C6-C7 -174°; C6-C7-N8-O9 10°,11.7
3,H11-N1-C2-O3 -13°; N1-C2-C4-C5 -154°; C4-C5-C6-C7 52°; C6-C7-N8-O9 -165°,24.2
4,H11-N1-C2-O3 8°; N1-C2-C4-C5 107°; C4-C5-C6-C7 -64°; C6-C7-N8-O9 150°,28.6

CC#CC(CC(C)C)(OC)OC:

conformer,shape,energy above the lowest (kJ/mol)
1,C3-C4-C5-C6 51°; C4-C5-C6-C7 69°; C3-C4-O9-C10 178°; C3-C4-O11-C12 -58°,0.0
2,C3-C4-C5-C6 166°; C4-C5-C6-C7 -172°; C3-C4-O9-C10 -55°; C3-C4-O11-C12 -60°,4.5
3,C3-C4-C5-C6 -50°; C4-C5-C6-C7 168°; C3-C4-O9-C10 -45°; C3-C4-O11-C12 -57°,4.7
4,C3-C4-C5-C6 77°; C4-C5-C6-C7 175°; C3-C4-O9-C10 56°; C3-C4-O11-C12 -177°,4.9
5,C3-C4-C5-C6 -80°; C4-C5-C6-C7 62°; C3-C4-O9-C10 -59°; C3-C4-O11-C12 -59°,5.5

CN/C(=C/[C@@H]1CCC[C@H](C(N)=O)O1)CCO:

conformer,shape,energy above the lowest (kJ/mol)
1,C1-N2-C3-C4 -139°; C3-C4-C5-C6 -172°; C8-C9-C10-N11 -144°; C9-C10-N11-H30 -180°; N2-C3-C14-C15 61°; C4 on C5 equatorial; C10 on C9 equatorial; hydrogen bond N11-H···O16 1.98 Å,0.0
2,C1-N2-C3-C4 -11°; C3-C4-C5-C6 71°; C8-C9-C10-N11 -122°; C9-C10-N11-H30 -176°; N2-C3-C14-C15 68°; C4 on C5 equatorial; C10 on C9 equatorial,6.5
3,C1-N2-C3-C4 -12°; C3-C4-C5-C6 73°; C8-C9-C10-N11 -124°; C9-C10-N11-H30 -4°; N2-C3-C14-C15 58°; C4 on C5 equatorial; C10 on C9 equatorial,10.4
4,C1-N2-C3-C4 129°; C3-C4-C5-C6 128°; C8-C9-C10-N11 -112°; C9-C10-N11-H30 180°; N2-C3-C14-C15 105°; C4 on C5 equatorial; C10 on C9 equatorial; hydrogen bond N11-H···O16 2.16 Å,22.8
5,C1-N2-C3-C4 12°; C3-C4-C5-C6 -141°; C8-C9-C10-N11 -121°; C9-C10-N11-H30 -178°; N2-C3-C14-C15 103°,28.2

CN/C(=C\[C@@H]1CCC[C@H](C(N)=O)O1)CCO:

conformer,shape,energy above the lowest (kJ/mol)
1,C1-N2-C3-C4 136°; C3-C4-C5-C6 80°; C8-C9-C10-N11 -128°; C9-C10-N11-H30 -8°; N2-C3-C14-C15 -69°; C4 on C5 equatorial; C10 on C9 equatorial; hydrogen bond N2-H···O13 2.05 Å,0.0
2,C1-N2-C3-C4 -59°; C3-C4-C5-C6 -138°; C8-C9-C10-N11 -122°; C9-C10-N11-H30 0°; N2-C3-C14-C15 61°; C4 on C5 equatorial; C10 on C9 equatorial; hydrogen bond N2-H···O16 2.12 Å,12.7
3,C1-N2-C3-C4 -26°; C3-C4-C5-C6 -145°; C8-C9-C10-N11 -120°; C9-C10-N11-H30 0°; N2-C3-C14-C15 72°; C4 on C5 equatorial; C10 on C9 equatorial,16.2
4,C1-N2-C3-C4 154°; C3-C4-C5-C6 84°; C8-C9-C10-N11 99°; C9-C10-N11-H30 177°; N2-C3-C14-C15 89°; C4 on C5 equatorial; C10 on C9 equatorial; hydrogen bond N2-H···O13 1.97 Å,20.5
5,C1-N2-C3-C4 42°; C3-C4-C5-C6 53°; C8-C9-C10-N11 -125°; C9-C10-N11-H30 -175°; N2-C3-C14-C15 79°; C4 on C5 equatorial; C10 on C9 equatorial,21.1

C=C[C@@H](OC/C=C\S(C)(=O)=O)C(C)C:

conformer,shape,energy above the lowest (kJ/mol)
1,C1-C2-C3-O4 124°; C2-C3-O4-C5 -68°; C3-O4-C5-C6 -72°; O4-C5-C6-C7 157°; C6-C7-S8-C9 -89°,0.0
2,C1-C2-C3-O4 120°; C2-C3-O4-C5 -72°; C3-O4-C5-C6 180°; O4-C5-C6-C7 -171°; C6-C7-S8-C9 103°,1.3
3,C1-C2-C3-O4 117°; C2-C3-O4-C5 -75°; C3-O4-C5-C6 -83°; O4-C5-C6-C7 -161°; C6-C7-S8-C9 101°,3.5
4,C1-C2-C3-O4 -19°; C2-C3-O4-C5 -79°; C3-O4-C5-C6 -82°; O4-C5-C6-C7 122°; C6-C7-S8-C9 78°,5.0
5,C1-C2-C3-O4 -19°; C2-C3-O4-C5 -79°; C3-O4-C5-C6 172°; O4-C5-C6-C7 114°; C6-C7-S8-C9 -72°,5.8